Conformers (calculated, gas phase, atoms numbered as in the SMILES, hydrogens last, machine-learned potential, ±0.1 kcal/mol)

CC/C=C/C=C/N

conformer,shape,ΔE (kcal/mol)
1,C1-C2-C3-C4 -118°; C3-C4-C5-C6 -180°; C5-C6-N7-H17 -149°,0.00
2,C1-C2-C3-C4 0°; C3-C4-C5-C6 -180°; C5-C6-N7-H17 18°,0.23
3,C1-C2-C3-C4 -117°; C3-C4-C5-C6 36°; C5-C6-N7-H17 156°,3.21

CC/C=C/C=C\N

conformer,shape,ΔE (kcal/mol)
1,C1-C2-C3-C4 -117°; C3-C4-C5-C6 -179°; C5-C6-N7-H17 23°,0.00
2,C1-C2-C3-C4 0°; C3-C4-C5-C6 -179°; C5-C6-N7-H17 22°,0.15
3,C1-C2-C3-C4 121°; C3-C4-C5-C6 31°; C5-C6-N7-H17 21°,1.02
4,C1-C2-C3-C4 116°; C3-C4-C5-C6 -30°; C5-C6-N7-H17 -152°,1.07
5,C1-C2-C3-C4 119°; C3-C4-C5-C6 40°; C5-C6-N7-H17 -157°,2.72

CC/C=C\C=C/N

conformer,shape,ΔE (kcal/mol)
1,C1-C2-C3-C4 -111°; C3-C4-C5-C6 -178°; C5-C6-N7-H17 156°,0.00
2,C1-C2-C3-C4 128°; C3-C4-C5-C6 51°; C5-C6-N7-H17 18°,0.78
3,C1-C2-C3-C4 -129°; C3-C4-C5-C6 53°; C5-C6-N7-H17 149°,1.10
4,C1-C2-C3-C4 -129°; C3-C4-C5-C6 -54°; C5-C6-N7-H17 153°,1.68